**Conformers (calculated, gas phase, atoms numbered as in the SMILES, hydrogens last, machine-learned potential, ±0.1 kcal/mol)**

C=CCc1cccc(/C=C/CN)c1:

conformer	shape	energy above the lowest (kcal/mol)
1	C1-C2-C3-C4 120°; C2-C3-C4-C5 120°; C7-C8-C9-C10 2°; C9-C10-C11-N12 -123°; C10-C11-N12-H26 -178°	0.00
2	C1-C2-C3-C4 -119°; C2-C3-C4-C5 66°; C7-C8-C9-C10 177°; C9-C10-C11-N12 -124°; C10-C11-N12-H26 -176°	0.02
3	C1-C2-C3-C4 120°; C2-C3-C4-C5 123°; C7-C8-C9-C10 -170°; C9-C10-C11-N12 -117°; C10-C11-N12-H26 -64°	0.06
4	C1-C2-C3-C4 -121°; C2-C3-C4-C5 63°; C7-C8-C9-C10 4°; C9-C10-C11-N12 125°; C10-C11-N12-H26 -67°	0.10
5	C1-C2-C3-C4 -121°; C2-C3-C4-C5 77°; C7-C8-C9-C10 4°; C9-C10-C11-N12 -124°; C10-C11-N12-H26 66°	0.18

C=CCc1cccc(/C=C\CN)c1:

conformer	shape	energy above the lowest (kcal/mol)
1	C1-C2-C3-C4 2°; C2-C3-C4-C5 -97°; C7-C8-C9-C10 142°; C9-C10-C11-N12 -141°; C10-C11-N12-H26 66°	0.00
2	C1-C2-C3-C4 1°; C2-C3-C4-C5 -98°; C7-C8-C9-C10 140°; C9-C10-C11-N12 -131°; C10-C11-N12-H26 55°	0.26
3	C1-C2-C3-C4 -120°; C2-C3-C4-C5 -112°; C7-C8-C9-C10 -39°; C9-C10-C11-N12 -142°; C10-C11-N12-H26 66°	0.46
4	C1-C2-C3-C4 119°; C2-C3-C4-C5 -60°; C7-C8-C9-C10 -39°; C9-C10-C11-N12 -132°; C10-C11-N12-H26 -61°	0.59
5	C1-C2-C3-C4 -120°; C2-C3-C4-C5 57°; C7-C8-C9-C10 -139°; C9-C10-C11-N12 -115°; C10-C11-N12-H26 -178°	0.94